# Proton affinities of C=CC=C(CC(C)=O)C(=O)C(F)(F)F, calculated (isolated molecules, 298.15 K, from a machine-learned potential, ±0.6 kcal/mol)

ion formed,atom,proton affinity (kcal/mol)
C=CC=C(CC(C)=[OH+])C(=O)C(F)(F)F,O,205.6